Calculated acidities (isolated molecules, 298.15 K, ±1.9 kJ/mol)

**N#Cc1csc(O)n1**

ion formed: atom, deprotonation enthalpy (kJ/mol)
N#Cc1csc([O-])n1: O, 1332

**OCc1cc(O)no1**

[O-]c1cc(CO)on1: O, 1423
[O-]Cc1cc(O)no1: O, 1511